# Computed geometry (gas phase, Å, at the energy minimum)

19
C6H9N3O
H 1.92 -2.25 -0.62
H -2.09 2.25 -2.59
H -0.36 -1.81 0.59
H -0.39 2.48 0.38
O -1.46 0.04 -1.25
C 0.59 -1.29 0.74
N -0.81 1.58 0.26
H -0.35 2.05 -2.76
H -1.46 -0.11 1.24
C -1.16 1.19 -1.00
C -1.14 2.27 -2.05
C 1.87 -3.35 1.14
N 0.66 -0.08 1.11
H -0.62 1.09 2.25
H -0.99 3.26 -1.63
C 1.85 -2.06 0.45
H 2.71 -1.47 0.75
N 1.85 -4.37 1.69
C -0.63 0.59 1.29

Structure: CC(=O)NC/N=C/CC#N

23
C6H13N3O
O 0.02 -1.90 -0.19
H 0.61 2.13 1.31
H -0.35 -3.27 -2.45
H -2.07 1.05 2.25
N -0.25 -0.10 2.29
N -0.44 1.11 -1.03
H -0.53 -0.71 3.05
H -0.43 -0.61 1.43
C -0.48 2.12 1.28
H -0.84 3.12 1.51
N 1.11 -0.57 -1.66
C 0.54 -1.75 -1.28
H 1.13 0.34 0.18
H -2.03 2.07 -0.28
C -1.00 1.75 -0.08
C 0.64 -2.87 -2.28
C -0.98 1.15 2.35
H -0.80 1.60 3.33
H 1.29 -0.43 -2.63
H 1.62 1.37 -1.18
H 1.07 -2.56 -3.23
C 0.91 0.61 -0.85
H 1.26 -3.66 -1.85

Structure: CC(=O)NC/N=C\CCN

22
C6H12N2O2
C -1.39 0.70 -0.79
H 1.74 -0.50 -3.83
N -0.36 0.94 -1.76
H -2.02 1.59 -0.73
H 0.86 0.99 1.65
H -1.11 -1.74 2.81
C -0.93 -0.76 0.94
H 0.46 -1.91 2.04
C -0.34 -1.19 2.25
O 0.03 -1.26 -2.06
C 0.36 -0.11 -2.26
H -0.63 0.64 3.33
C 0.19 -0.04 3.09
N -0.82 0.44 0.52
H 1.47 1.24 -3.55
C 1.57 0.27 -3.08
H 0.04 1.86 -1.82
H -1.99 -0.14 -1.15
H -1.43 -1.52 0.34
H 0.59 -0.43 4.03
H 2.44 0.29 -2.41
O 1.25 0.64 2.45

Structure: CC(=O)NC/N=C/CCO

18
C5H9FN2O
C 0.10 -0.38 -1.45
H 0.00 3.46 -0.41
H 1.79 -1.30 -0.59
N 0.19 1.01 -1.03
C -0.89 1.54 -0.65
H 1.20 -1.63 2.54
H 2.05 -2.53 1.27
H -1.85 1.02 -0.66
F -2.00 3.62 -0.62
H 0.58 -0.48 -2.43
H -0.99 2.92 0.97
C 0.20 -1.54 0.67
C -0.90 2.94 -0.12
H 0.55 -3.17 1.98
O -0.96 -1.27 0.90
N 0.79 -1.23 -0.52
C 1.07 -2.27 1.67
H -0.93 -0.72 -1.51

Structure: CC(=O)NC/N=C/CF